**Reaction thermochemistry (computed, gas phase, 298.15 K, from a machine-learned potential, ±0.9 kcal/mol)**

| reaction | type | heat of reaction (kcal/mol) |
| --- | --- | --- |
| Nc1ccc(CNC(=O)CC(F)F)cc1 + methane (C) ⇌ CCC(F)F + Nc1ccc(CNC=O)cc1 | exchange of groups with methane | 7.5 |
| Nc1ccc(CNC(=O)CC(F)F)cc1 + chlorine (ClCl) ⇌ Nc1ccc(C(Cl)NC(=O)CC(F)F)cc1 + hydrogen chloride (Cl) | chlorination of a saturated carbon | -29.4 |
| Nc1ccc(CNC(=O)CC(F)F)cc1 + nitric acid (O[N+](=O)[O-]) ⇌ Nc1ccc(CNC(=O)CC(F)F)c([N+](=O)[O-])c1 + water (O) | nitration of the aromatic ring with nitric acid | -31.2 |
| Nc1ccc(CNC(=O)CC(F)F)cc1 + water (O) ⇌ NCc1ccc(N)cc1 + O=C(O)CC(F)F | hydrolysis of the C(=O)-N bond | 8.1 |